Reaction energies, computed (gas phase, 298.15 K, ±0.6 kcal/mol):

reaction,type,reaction enthalpy (kcal/mol),ΔG (kcal/mol)
O=Cc1cc[nH]n1 + O -> OC(O)c1cc[nH]n1,hydration of the carbonyl group,-3.6,7.4
O=Cc1cc[nH]n1 + ClCl -> O=Cc1cc(Cl)[nH]n1 + Cl,chlorination of the aromatic ring,-25.6,-25.2
C=Cc1cc(N)no1 + Br -> CC(Br)c1cc(N)no1,addition of hydrogen bromide to the C=C bond,-14.5,-4.0
C=Cc1cc(N)no1 + O -> Nc1cc(CCO)on1,addition of water to the C=C bond,-7.6,3.7